Calculated positions (bohr) and forces (hartree/bohr, ±0.00018), one bond to hydrogen stretched or pressed. Atoms in the order of the SMILES, hydrogens last

molecule                       bond     relaxed length (bohr)  length (bohr)  force on H, away from its neighbour (hartree/bohr)  energy above the relaxed shape (hartree)
C=CC[C@@H]1CC[C@@H](C(C)C)CC1  C11–H31  2.072                  1.905          0.0697                                              0.0053
O[C@H](Cl)/C=C/c1ccncc1        C11–H19  2.041                  1.879          0.0762                                              0.0057
O=C(O)C[C@H](O)[C@H](O)[SiH3]  Si9–H18  2.782                  3.061          -0.0387                                             0.0060
[N-]=[N+]=NCC(=O)OCO           O9–H14   1.820                  2.366          -0.1117                                             0.0423

C=CC[C@@H]1CC[C@@H](C(C)C)CC1

atom x y z Fx Fy Fz
C1 -6.329 6.703 0.762 0.0000 0.0001 -0.0003
C2 -6.328 4.190 0.909 0.0001 -0.0005 0.0001
C3 -5.267 2.457 -1.057 -0.0006 0.0001 0.0001
C4 -3.121 0.787 -0.074 -0.0002 -0.0001 -0.0003
C5 -0.832 2.334 0.733 0.0003 -0.0003 -0.0001
C6 1.324 0.665 1.666 0.0006 0.0004 0.0000
C7 2.144 -1.295 -0.294 0.0005 0.0014 -0.0014
C8 4.271 -3.009 0.688 -0.0005 -0.0005 0.0005
C9 6.578 -1.500 1.536 -0.0003 0.0005 0.0002
C10 5.093 -4.949 -1.283 -0.0006 0.0004 -0.0002
C11 -0.165 -2.813 -1.147 0.0209 0.0350 -0.0505
C12 -2.319 -1.133 -2.064 0.0010 0.0014 -0.0015
H13 -5.539 7.661 -0.864 0.0000 0.0001 0.0001
H14 -7.119 7.862 2.244 -0.0001 0.0000 0.0002
H15 -7.131 3.291 2.571 0.0001 0.0001 -0.0001
H16 -6.775 1.233 -1.768 0.0002 0.0001 0.0001
H17 -4.586 3.568 -2.661 0.0002 0.0000 -0.0001
H18 -3.815 -0.252 1.581 -0.0001 -0.0001 0.0004
H19 -0.186 3.438 -0.897 0.0001 0.0001 -0.0001
H20 -1.362 3.692 2.190 -0.0001 0.0001 0.0002
H21 2.917 1.860 2.195 -0.0003 -0.0003 0.0000
H22 0.726 -0.327 3.383 -0.0001 -0.0001 0.0002
H23 2.882 -0.272 -1.945 0.0002 0.0001 0.0002
H24 3.528 -4.032 2.332 0.0002 0.0001 -0.0002
H25 8.099 -2.769 2.098 0.0003 -0.0002 0.0001
H26 6.173 -0.268 3.132 0.0000 -0.0002 -0.0002
H27 7.278 -0.329 -0.012 0.0001 0.0001 -0.0001
H28 5.674 -3.999 -3.022 0.0000 -0.0001 -0.0001
H29 6.700 -6.036 -0.598 0.0005 -0.0004 0.0003
H30 3.596 -6.277 -1.753 0.0002 0.0000 0.0000
H31 -0.771 -3.867 0.320 -0.0223 -0.0383 0.0538
H32 0.353 -4.126 -2.646 0.0004 0.0010 -0.0012
H33 -3.933 -2.293 -2.621 -0.0001 -0.0001 0.0001
H34 -1.709 -0.106 -3.756 -0.0005 -0.0001 0.0001

O[C@H](Cl)/C=C/c1ccncc1

atom x y z Fx Fy Fz
O1 -4.996 -2.569 3.300 0.0000 0.0003 -0.0002
C2 -5.465 -0.571 1.693 -0.0002 -0.0006 0.0000
Cl3 -7.713 -1.485 -0.761 0.0000 0.0000 0.0000
C4 -3.101 0.284 0.438 0.0000 0.0004 -0.0002
C5 -0.845 -0.745 0.899 0.0002 -0.0004 0.0001
C6 1.535 0.040 -0.284 0.0015 -0.0004 0.0006
C7 3.819 -0.802 0.721 -0.0002 -0.0004 0.0007
C8 6.077 -0.040 -0.379 -0.0001 0.0002 -0.0006
N9 6.215 1.471 -2.392 0.0003 0.0003 -0.0002
C10 4.018 2.260 -3.363 0.0009 -0.0012 0.0015
C11 1.669 1.608 -2.402 0.0605 -0.0245 0.0328
H12 -6.556 -3.050 4.092 0.0000 0.0001 0.0000
H13 -6.426 0.985 2.637 0.0000 0.0001 0.0001
H14 -3.341 1.827 -0.882 0.0001 0.0000 -0.0001
H15 -0.723 -2.259 2.269 -0.0001 0.0002 -0.0002
H16 3.841 -2.034 2.352 0.0000 0.0000 -0.0001
H17 7.862 -0.679 0.389 0.0000 0.0001 0.0000
H18 4.150 3.470 -5.006 -0.0001 0.0001 -0.0001
H19 0.115 2.240 -3.248 -0.0631 0.0257 -0.0341

O=C(O)C[C@H](O)[C@H](O)[SiH3]

atom x y z Fx Fy Fz
O1 0.500 3.783 0.787 -0.0004 0.0002 0.0005
C2 2.022 2.826 -0.623 0.0004 -0.0002 -0.0005
O3 4.038 4.107 -1.462 0.0001 0.0000 0.0000
C4 2.008 0.154 -1.579 -0.0003 -0.0001 0.0000
C5 -0.593 -1.066 -1.924 0.0006 0.0004 -0.0002
O6 -1.987 0.308 -3.740 0.0002 -0.0003 0.0001
C7 -2.215 -1.469 0.446 -0.0015 0.0000 0.0010
O8 -3.647 0.742 1.054 0.0004 -0.0001 -0.0003
Si9 -0.509 -2.710 3.333 -0.0242 -0.0107 0.0246
H10 3.951 5.769 -0.711 0.0000 0.0001 0.0000
H11 2.982 0.129 -3.390 0.0001 0.0001 -0.0001
H12 3.167 -0.951 -0.270 -0.0001 -0.0001 0.0000
H13 -0.220 -2.939 -2.709 0.0000 -0.0001 -0.0001
H14 -3.257 1.220 -2.799 -0.0001 0.0001 0.0001
H15 -3.637 -2.870 -0.080 0.0001 0.0000 0.0001
H16 -2.436 2.068 1.418 -0.0001 0.0000 -0.0001
H17 1.121 -0.706 4.387 -0.0005 -0.0002 0.0005
H18 -2.567 -3.582 5.424 0.0261 0.0110 -0.0264
H19 1.092 -4.893 2.625 -0.0007 0.0001 0.0006

[N-]=[N+]=NCC(=O)OCO

atom x y z Fx Fy Fz
N1 -2.244 6.435 1.323 -0.0002 0.0002 0.0004
N2 -1.660 5.254 -0.360 0.0002 -0.0004 -0.0009
N3 -1.199 4.151 -2.372 -0.0003 0.0005 0.0005
C4 0.649 2.128 -2.158 0.0001 0.0003 -0.0002
C5 -0.205 -0.004 -0.458 0.0038 -0.0033 -0.0009
O6 -1.986 0.100 0.959 -0.0032 0.0017 0.0016
O7 1.324 -1.998 -0.681 -0.0014 0.0031 -0.0019
C8 0.643 -4.094 0.934 -0.0062 0.0046 0.0056
O9 0.983 -3.543 3.454 -0.0760 0.0611 0.0337
H10 0.958 1.395 -4.049 -0.0001 -0.0001 -0.0001
H11 2.470 2.802 -1.452 0.0000 0.0000 0.0002
H12 1.950 -5.579 0.416 0.0012 -0.0009 0.0008
H13 -1.301 -4.601 0.491 0.0001 -0.0003 -0.0013
H14 -0.792 -2.118 4.100 0.0819 -0.0664 -0.0375